Molecules in contact, computed (isolated molecules, best geometry found, against the relaxed molecules far apart, ±0.1 kcal/mol)

pair: interaction energy (kcal/mol)
BrN1CCCO1 with c1ccoc1 (furan): -4.3